**Proton affinities (computed, isolated molecules, 298.15 K, ±0.02 eV)**

NN1CCN(C(F)(F)F)CC1

{"ion_formed": "N[NH+]1CCN(C(F)(F)F)CC1", "atom": "N", "proton_affinity_ev": 9.390}
{"ion_formed": "[NH3+]N1CCN(C(F)(F)F)CC1", "atom": "N", "proton_affinity_ev": 9.074}
{"ion_formed": "NN1CC[NH+](C(F)(F)F)CC1", "atom": "N", "proton_affinity_ev": 8.881}

COCO[SiH3]

{"ion_formed": "COC[OH+][SiH3]", "atom": "O", "proton_affinity_ev": 8.228}
{"ion_formed": "C[OH+]CO[SiH3]", "atom": "O", "proton_affinity_ev": 8.207}

NCCC#CCC(N)=O

{"ion_formed": "NC(=O)CC#CCC[NH3+]", "atom": "N", "proton_affinity_ev": 10.197}

CS(=O)C(O)(O)COC(F)(F)F

{"ion_formed": "CS(=[OH+])C(O)(O)COC(F)(F)F", "atom": "O", "proton_affinity_ev": 8.920}